Conformers, calculated (isolated molecules, atoms numbered as in the SMILES, hydrogens last, from a machine-learned potential, ±0.1 kcal/mol)

C[C@H](Cc1ccccc1)C[C@H]1CC[C@](C)(S)C[C@H]1C(F)F

conformer: shape, ΔE (kcal/mol)
1: C1-C2-C3-C4 178°; C2-C3-C4-C5 -73°; C1-C2-C10-C11 -131°; C2-C10-C11-C12 71°; C13-C14-S16-H43 -57°; C10 on C11 axial; C15 on C14 equatorial; S16 on C14 axial; C19 on C18 equatorial, 0.00
2: C1-C2-C3-C4 177°; C2-C3-C4-C5 -72°; C1-C2-C10-C11 -64°; C2-C10-C11-C12 146°; C13-C14-S16-H43 -60°; C10 on C11 axial; C15 on C14 equatorial; S16 on C14 axial; C19 on C18 equatorial, 1.08
3: C1-C2-C3-C4 -62°; C2-C3-C4-C5 -90°; C1-C2-C10-C11 -62°; C2-C10-C11-C12 172°; C13-C14-S16-H43 176°; C10 on C11 equatorial; C15 on C14 axial; S16 on C14 equatorial; C19 on C18 axial, 2.60
4: C1-C2-C3-C4 59°; C2-C3-C4-C5 -105°; C1-C2-C10-C11 179°; C2-C10-C11-C12 59°; C13-C14-S16-H43 177°; C10 on C11 equatorial; C15 on C14 axial; S16 on C14 equatorial; C19 on C18 axial, 2.73
5: C1-C2-C3-C4 66°; C2-C3-C4-C5 74°; C1-C2-C10-C11 -61°; C2-C10-C11-C12 171°; C13-C14-S16-H43 178°, 4.36

C[C@H](Cc1ccccc1)C[C@H]1CC[C@](C)(S)C[C@@H]1C(F)F

1: C1-C2-C3-C4 -177°; C2-C3-C4-C5 -65°; C1-C2-C10-C11 63°; C2-C10-C11-C12 141°; C13-C14-S16-H43 57°; C10 on C11 axial; C15 on C14 equatorial; S16 on C14 axial; C19 on C18 axial, 0.00
2: C1-C2-C3-C4 64°; C2-C3-C4-C5 78°; C1-C2-C10-C11 60°; C2-C10-C11-C12 136°; C13-C14-S16-H43 58°; C10 on C11 axial; C15 on C14 equatorial; S16 on C14 axial; C19 on C18 axial, 0.94
3: C1-C2-C3-C4 175°; C2-C3-C4-C5 -63°; C1-C2-C10-C11 -164°; C2-C10-C11-C12 61°; C13-C14-S16-H43 180°, 1.72
4: C1-C2-C3-C4 164°; C2-C3-C4-C5 -64°; C1-C2-C10-C11 -166°; C2-C10-C11-C12 58°; C13-C14-S16-H43 -65°, 1.86
5: C1-C2-C3-C4 63°; C2-C3-C4-C5 -105°; C1-C2-C10-C11 -67°; C2-C10-C11-C12 167°; C13-C14-S16-H43 180°, 2.19

C[C@H](Cc1ccccc1)C[C@H]1CC[C@@](C)(S)C[C@H]1C(F)F

1: C1-C2-C3-C4 61°; C2-C3-C4-C5 74°; C1-C2-C10-C11 -179°; C2-C10-C11-C12 52°; C13-C14-S16-H43 -178°; C10 on C11 axial; C15 on C14 axial; S16 on C14 equatorial; C19 on C18 equatorial, 0.00
2: C1-C2-C3-C4 63°; C2-C3-C4-C5 -102°; C1-C2-C10-C11 -73°; C2-C10-C11-C12 141°; C13-C14-S16-H43 60°; C10 on C11 axial; C15 on C14 axial; S16 on C14 equatorial; C19 on C18 equatorial, 1.54
3: C1-C2-C3-C4 62°; C2-C3-C4-C5 67°; C1-C2-C10-C11 -75°; C2-C10-C11-C12 138°; C13-C14-S16-H43 -63°; C10 on C11 axial; C15 on C14 axial; S16 on C14 equatorial; C19 on C18 equatorial, 1.98
4: C1-C2-C3-C4 66°; C2-C3-C4-C5 -107°; C1-C2-C10-C11 -61°; C2-C10-C11-C12 172°; C13-C14-S16-H43 51°; C10 on C11 equatorial; C15 on C14 equatorial; S16 on C14 axial; C19 on C18 axial, 2.98
5: C1-C2-C3-C4 62°; C2-C3-C4-C5 -106°; C1-C2-C10-C11 66°; C2-C10-C11-C12 107°; C13-C14-S16-H43 -63°; C10 on C11 axial; C15 on C14 axial; S16 on C14 equatorial; C19 on C18 equatorial, 3.41

C[C@H](Cc1ccccc1)C[C@@H]1CC[C@](C)(S)C[C@@H]1C(F)F

1: C1-C2-C3-C4 68°; C2-C3-C4-C5 71°; C1-C2-C10-C11 -165°; C2-C10-C11-C12 -139°; C13-C14-S16-H43 179°; C10 on C11 axial; C15 on C14 axial; S16 on C14 equatorial; C19 on C18 equatorial, 0.00
2: C1-C2-C3-C4 180°; C2-C3-C4-C5 -73°; C1-C2-C10-C11 -148°; C2-C10-C11-C12 -146°; C13-C14-S16-H43 -58°; C10 on C11 axial; C15 on C14 axial; S16 on C14 equatorial; C19 on C18 equatorial, 0.17
3: C1-C2-C3-C4 -62°; C2-C3-C4-C5 -89°; C1-C2-C10-C11 -58°; C2-C10-C11-C12 -53°; C13-C14-S16-H43 178°; C10 on C11 axial; C15 on C14 axial; S16 on C14 equatorial; C19 on C18 equatorial, 0.95
4: C1-C2-C3-C4 62°; C2-C3-C4-C5 71°; C1-C2-C10-C11 -176°; C2-C10-C11-C12 -172°; C13-C14-S16-H43 165°; C10 on C11 equatorial; C15 on C14 equatorial; S16 on C14 axial; C19 on C18 axial, 3.42
5: C1-C2-C3-C4 -61°; C2-C3-C4-C5 -88°; C1-C2-C10-C11 -62°; C2-C10-C11-C12 -56°; C13-C14-S16-H43 67°, 4.59

CC#C[C@H](N)CC(N)=O

1: C3-C4-N5-H14 -56°; C3-C4-C6-C7 -166°; C4-C6-C7-N8 -33°; C6-C7-N8-H18 -176°; hydrogen bond N8-H···N5 2.06 Å, 0.00
2: C3-C4-N5-H14 167°; C3-C4-C6-C7 52°; C4-C6-C7-N8 47°; C6-C7-N8-H18 -14°; hydrogen bond N8-H···N5 2.08 Å, 0.98
3: C3-C4-N5-H14 165°; C3-C4-C6-C7 -176°; C4-C6-C7-N8 -171°; C6-C7-N8-H18 8°, 1.24
4: C3-C4-N5-H14 -69°; C3-C4-C6-C7 56°; C4-C6-C7-N8 -127°; C6-C7-N8-H18 15°; hydrogen bond N5-H···O9 2.17 Å, 1.80

CC(C)(C)c1ccc2ccc(N)cc2n1

1: C1-C2-C5-C6 1°; C10-C11-N12-H29 -30°, 0.00
2: C1-C2-C5-C6 -180°; C10-C11-N12-H29 -30°, 0.09